Calculated bond lengths and angles of CC(=O)Nc1cc(C=O)n[nH]1 (gas phase, atoms numbered as in the SMILES, hydrogens last):

{"bond": "C1-C2", "length_angstrom": 1.504}
{"bond": "C2=O3", "length_angstrom": 1.219}
{"bond": "C2-N4", "length_angstrom": 1.368}
{"bond": "N4-C5", "length_angstrom": 1.391}
{"bond": "C5:C6", "length_angstrom": 1.375}
{"bond": "C6:C7", "length_angstrom": 1.410}
{"bond": "C7-C8", "length_angstrom": 1.465}
{"bond": "C8=O9", "length_angstrom": 1.211}
{"bond": "C7:N10", "length_angstrom": 1.333}
{"bond": "N10:N11", "length_angstrom": 1.338}
{"bond": "N11:C5", "length_angstrom": 1.354}

{"angle": "C1-C2-O3", "value_degrees": 122.4}
{"angle": "C1-C2-N4", "value_degrees": 115.5}
{"angle": "O3-C2-N4", "value_degrees": 122.1}
{"angle": "C2-N4-C5", "value_degrees": 124.8}
{"angle": "N4-C5-C6", "value_degrees": 129.8}
{"angle": "N4-C5-N11", "value_degrees": 122.7}
{"angle": "C6-C5-N11", "value_degrees": 107.5}
{"angle": "C5-C6-C7", "value_degrees": 103.4}
{"angle": "C6-C7-C8", "value_degrees": 128.6}
{"angle": "C6-C7-N10", "value_degrees": 112.3}
{"angle": "C8-C7-N10", "value_degrees": 119.1}
{"angle": "C7-C8-O9", "value_degrees": 123.4}
{"angle": "C7-N10-N11", "value_degrees": 104.4}
{"angle": "N10-N11-C5", "value_degrees": 112.4}